**Effects of one substituent (computed, gas phase, 298.15 K, ±2 kJ/mol)**

**Addition of methanol to the carbonyl group with CO**

substituent,molecule,product,reaction enthalpy (kJ/mol)
nitro,O=C(Cc1ccccc1)C[N+](=O)[O-],COC(O)(Cc1ccccc1)C[N+](=O)[O-],-58.2
methylsulfonyl,CS(=O)(=O)CC(=O)Cc1ccccc1,COC(O)(Cc1ccccc1)CS(C)(=O)=O,-52.0
azido,[N-]=[N+]=NCC(=O)Cc1ccccc1,COC(O)(CN=[N+]=[N-])Cc1ccccc1,-51.9
amino,NCC(=O)Cc1ccccc1,COC(O)(CN)Cc1ccccc1,-51.8
methoxycarbonyl,COC(=O)CC(=O)Cc1ccccc1,COC(=O)CC(O)(Cc1ccccc1)OC,-51.6
carbamoyl,NC(=O)CC(=O)Cc1ccccc1,COC(O)(CC(N)=O)Cc1ccccc1,-51.2
mercapto,O=C(CS)Cc1ccccc1,COC(O)(CS)Cc1ccccc1,-51.0
chloro,O=C(CCl)Cc1ccccc1,COC(O)(CCl)Cc1ccccc1,-49.9
cyano,N#CCC(=O)Cc1ccccc1,COC(O)(CC#N)Cc1ccccc1,-48.7
dimethoxyphosphoryloxy,COP(=O)(OC)OCC(=O)Cc1ccccc1,COC(O)(COP(=O)(OC)OC)Cc1ccccc1,-48.4
acetoxy,CC(=O)OCC(=O)Cc1ccccc1,COC(O)(COC(C)=O)Cc1ccccc1,-48.3
bromo,O=C(CBr)Cc1ccccc1,COC(O)(CBr)Cc1ccccc1,-48.0
ethynyl,C#CCC(=O)Cc1ccccc1,C#CCC(O)(Cc1ccccc1)OC,-47.0
dimethylamino,CN(C)CC(=O)Cc1ccccc1,COC(O)(Cc1ccccc1)CN(C)C,-46.7
acetamido,CC(=O)NCC(=O)Cc1ccccc1,COC(O)(CNC(C)=O)Cc1ccccc1,-46.6
nitrosooxy,O=NOCC(=O)Cc1ccccc1,COC(O)(CON=O)Cc1ccccc1,-46.3
fluoro,O=C(CF)Cc1ccccc1,COC(O)(CF)Cc1ccccc1,-45.2
carboxy,O=C(O)CC(=O)Cc1ccccc1,COC(O)(CC(=O)O)Cc1ccccc1,-45.1
methylthio,CSCC(=O)Cc1ccccc1,COC(O)(CSC)Cc1ccccc1,-44.4
hydroxy,O=C(CO)Cc1ccccc1,COC(O)(CO)Cc1ccccc1,-44.4
methoxy,COCC(=O)Cc1ccccc1,COCC(O)(Cc1ccccc1)OC,-44.2
vinyl,C=CCC(=O)Cc1ccccc1,C=CCC(O)(Cc1ccccc1)OC,-44.0
H,CC(=O)Cc1ccccc1,COC(C)(O)Cc1ccccc1,-43.1
cyclopropyl,O=C(Cc1ccccc1)CC1CC1,COC(O)(Cc1ccccc1)CC1CC1,-41.3
phenyl,O=C(Cc1ccccc1)Cc1ccccc1,COC(O)(Cc1ccccc1)Cc1ccccc1,-41.0
methyl,CCC(=O)Cc1ccccc1,CCC(O)(Cc1ccccc1)OC,-40.5
trifluoromethyl,O=C(Cc1ccccc1)CC(F)(F)F,COC(O)(Cc1ccccc1)CC(F)(F)F,-39.9
4-aminophenyl,Nc1ccc(CC(=O)Cc2ccccc2)cc1,COC(O)(Cc1ccccc1)Cc1ccc(N)cc1,-39.5
hydroperoxy,O=C(COO)Cc1ccccc1,COC(O)(COO)Cc1ccccc1,-39.2
aminomethyl,NCCC(=O)Cc1ccccc1,COC(O)(CCN)Cc1ccccc1,-39.2
carboxymethyl,O=C(O)CCC(=O)Cc1ccccc1,COC(O)(CCC(=O)O)Cc1ccccc1,-37.9
phosphono,O=C(Cc1ccccc1)CP(=O)(O)O,COC(O)(Cc1ccccc1)CP(=O)(O)O,-37.7
hydroxymethyl,O=C(CCO)Cc1ccccc1,COC(O)(CCO)Cc1ccccc1,-37.4
ethyl,CCCC(=O)Cc1ccccc1,CCCC(O)(Cc1ccccc1)OC,-36.0
silyl,O=C(C[SiH3])Cc1ccccc1,COC(O)(C[SiH3])Cc1ccccc1,-34.1
isopropyl,CC(C)CC(=O)Cc1ccccc1,COC(O)(Cc1ccccc1)CC(C)C,-30.7
benzyl,O=C(CCc1ccccc1)Cc1ccccc1,COC(O)(CCc1ccccc1)Cc1ccccc1,-28.9
tert-butyl,CC(C)(C)CC(=O)Cc1ccccc1,COC(O)(Cc1ccccc1)CC(C)(C)C,-24.4

**Bond dissociation enthalpy**

substituent,molecule,product,bond dissociation enthalpy (kJ/mol)
vinyl,C=CCOCC(F)(F)F,[CH2]C=C + [O]CC(F)(F)F,299.5
ethynyl,C#CCOCC(F)(F)F,C#C[CH2] + [O]CC(F)(F)F,304.6
4-(trifluoromethyl)phenyl,FC(F)(F)COCc1ccc(C(F)(F)F)cc1,[O]CC(F)(F)F + [CH2]c1ccc(C(F)(F)F)cc1,307.1
phenyl,FC(F)(F)COCc1ccccc1,[O]CC(F)(F)F + [CH2]c1ccccc1,309.9
4-methylphenyl,Cc1ccc(COCC(F)(F)F)cc1,[CH2]c1ccc(C)cc1 + [O]CC(F)(F)F,310.1
cyano,N#CCOCC(F)(F)F,[CH2]C#N + [O]CC(F)(F)F,312.9
formyl,O=CCOCC(F)(F)F,[CH2]C=O + [O]CC(F)(F)F,322.5
acetyl,CC(=O)COCC(F)(F)F,[CH2]C(C)=O + [O]CC(F)(F)F,330.1
carboxy,O=C(O)COCC(F)(F)F,[CH2]C(=O)O + [O]CC(F)(F)F,335.4
methylthio,CSCOCC(F)(F)F,[CH2]SC + [O]CC(F)(F)F,336.2
methoxycarbonyl,COC(=O)COCC(F)(F)F,[CH2]C(=O)OC + [O]CC(F)(F)F,336.7
mercapto,FC(F)(F)COCS,[O]CC(F)(F)F + [CH2]S,338.8
dimethylamino,CN(C)COCC(F)(F)F,[CH2]N(C)C + [O]CC(F)(F)F,346.3
carbamoyl,NC(=O)COCC(F)(F)F,[CH2]C(N)=O + [O]CC(F)(F)F,348.4
acetamido,CC(=O)NCOCC(F)(F)F,[CH2]NC(C)=O + [O]CC(F)(F)F,351.6
cyclopropyl,FC(F)(F)COCC1CC1,[O]CC(F)(F)F + [CH2]C1CC1,351.6
H,COCC(F)(F)F,[CH3] + [O]CC(F)(F)F,353.5
amino,NCOCC(F)(F)F,[CH2]N + [O]CC(F)(F)F,355.2
trifluoromethyl,FC(F)(F)COCC(F)(F)F,[CH2]C(F)(F)F + [O]CC(F)(F)F,357.1
chloro,FC(F)(F)COCCl,[O]CC(F)(F)F + [CH2]Cl,360.5
nitro,O=[N+]([O-])COCC(F)(F)F,[CH2][N+](=O)[O-] + [O]CC(F)(F)F,361.0
bromo,FC(F)(F)COCBr,[O]CC(F)(F)F + [CH2]Br,362.9
methyl,CCOCC(F)(F)F,[CH2]C + [O]CC(F)(F)F,363.6
methylsulfonyl,CS(=O)(=O)COCC(F)(F)F,[CH2]S(C)(=O)=O + [O]CC(F)(F)F,364.7
ethyl,CCCOCC(F)(F)F,[CH2]CC + [O]CC(F)(F)F,364.9
2-oxopropyl,CC(=O)CCOCC(F)(F)F,[CH2]CC(C)=O + [O]CC(F)(F)F,365.4
benzyl,FC(F)(F)COCCc1ccccc1,[O]CC(F)(F)F + [CH2]Cc1ccccc1,366.4
isopropyl,CC(C)COCC(F)(F)F,[CH2]C(C)C + [O]CC(F)(F)F,366.5
hydroxymethyl,OCCOCC(F)(F)F,[CH2]CO + [O]CC(F)(F)F,368.2
aminomethyl,NCCOCC(F)(F)F,[CH2]CN + [O]CC(F)(F)F,368.9
tert-butyl,CC(C)(C)COCC(F)(F)F,[CH2]C(C)(C)C + [O]CC(F)(F)F,369.3
methoxy,COCOCC(F)(F)F,[CH2]OC + [O]CC(F)(F)F,375.6
acetoxy,CC(=O)OCOCC(F)(F)F,[CH2]OC(C)=O + [O]CC(F)(F)F,376.6
hydroxy,OCOCC(F)(F)F,[CH2]O + [O]CC(F)(F)F,378.2
fluoro,FCOCC(F)(F)F,[CH2]F + [O]CC(F)(F)F,394.0

substituent,molecule,product,bond dissociation enthalpy (kJ/mol)
cyclopropyl,CC(=O)OCC(=O)c1cccc(C2CC2)c1,[CH2]OC(C)=O + O=[C]c1cccc(C2CC2)c1,342.0
H,CC(=O)OCC(=O)c1ccccc1,[CH2]OC(C)=O + O=[C]c1ccccc1,342.1
methyl,CC(=O)OCC(=O)c1cccc(C)c1,[CH2]OC(C)=O + Cc1cccc([C]=O)c1,342.4
isopropyl,CC(=O)OCC(=O)c1cccc(C(C)C)c1,[CH2]OC(C)=O + CC(C)c1cccc([C]=O)c1,342.4
ethyl,CCc1cccc(C(=O)COC(C)=O)c1,CCc1cccc([C]=O)c1 + [CH2]OC(C)=O,342.5
vinyl,C=Cc1cccc(C(=O)COC(C)=O)c1,C=Cc1cccc([C]=O)c1 + [CH2]OC(C)=O,342.8
tert-butyl,CC(=O)OCC(=O)c1cccc(C(C)(C)C)c1,[CH2]OC(C)=O + CC(C)(C)c1cccc([C]=O)c1,343.0
hydroxymethyl,CC(=O)OCC(=O)c1cccc(CO)c1,[CH2]OC(C)=O + O=[C]c1cccc(CO)c1,343.1
aminomethyl,CC(=O)OCC(=O)c1cccc(CN)c1,[CH2]OC(C)=O + NCc1cccc([C]=O)c1,343.2
amino,CC(=O)OCC(=O)c1cccc(N)c1,[CH2]OC(C)=O + Nc1cccc([C]=O)c1,343.3
dimethylamino,CC(=O)OCC(=O)c1cccc(N(C)C)c1,[CH2]OC(C)=O + CN(C)c1cccc([C]=O)c1,343.4
bromo,CC(=O)OCC(=O)c1cccc(Br)c1,[CH2]OC(C)=O + O=[C]c1cccc(Br)c1,343.4
chloro,CC(=O)OCC(=O)c1cccc(Cl)c1,[CH2]OC(C)=O + O=[C]c1cccc(Cl)c1,343.4
mercapto,CC(=O)OCC(=O)c1cccc(S)c1,[CH2]OC(C)=O + O=[C]c1cccc(S)c1,343.5
methylthio,CSc1cccc(C(=O)COC(C)=O)c1,CSc1cccc([C]=O)c1 + [CH2]OC(C)=O,343.6
ethynyl,C#Cc1cccc(C(=O)COC(C)=O)c1,C#Cc1cccc([C]=O)c1 + [CH2]OC(C)=O,343.7
methoxy,COc1cccc(C(=O)COC(C)=O)c1,COc1cccc([C]=O)c1 + [CH2]OC(C)=O,343.7
fluoro,CC(=O)OCC(=O)c1cccc(F)c1,[CH2]OC(C)=O + O=[C]c1cccc(F)c1,343.8
hydroxy,CC(=O)OCC(=O)c1cccc(O)c1,[CH2]OC(C)=O + O=[C]c1cccc(O)c1,344.1
acetyl,CC(=O)OCC(=O)c1cccc(C(C)=O)c1,[CH2]OC(C)=O + CC(=O)c1cccc([C]=O)c1,344.2
acetamido,CC(=O)Nc1cccc(C(=O)COC(C)=O)c1,CC(=O)Nc1cccc([C]=O)c1 + [CH2]OC(C)=O,344.6
carboxy,CC(=O)OCC(=O)c1cccc(C(=O)O)c1,[CH2]OC(C)=O + O=[C]c1cccc(C(=O)O)c1,344.6
trifluoromethyl,CC(=O)OCC(=O)c1cccc(C(F)(F)F)c1,[CH2]OC(C)=O + O=[C]c1cccc(C(F)(F)F)c1,344.7
methoxycarbonyl,COC(=O)c1cccc(C(=O)COC(C)=O)c1,COC(=O)c1cccc([C]=O)c1 + [CH2]OC(C)=O,344.8
formyl,CC(=O)OCC(=O)c1cccc(C=O)c1,[CH2]OC(C)=O + O=[C]c1cccc(C=O)c1,344.9
cyano,CC(=O)OCC(=O)c1cccc(C#N)c1,[CH2]OC(C)=O + N#Cc1cccc([C]=O)c1,345.2
carbamoyl,CC(=O)OCC(=O)c1cccc(C(N)=O)c1,[CH2]OC(C)=O + NC(=O)c1cccc([C]=O)c1,345.9
acetoxy,CC(=O)OCC(=O)c1cccc(OC(C)=O)c1,[CH2]OC(C)=O + CC(=O)Oc1cccc([C]=O)c1,346.4
nitro,CC(=O)OCC(=O)c1cccc([N+](=O)[O-])c1,[CH2]OC(C)=O + O=[C]c1cccc([N+](=O)[O-])c1,346.6
methylsulfonyl,CC(=O)OCC(=O)c1cccc(S(C)(=O)=O)c1,[CH2]OC(C)=O + CS(=O)(=O)c1cccc([C]=O)c1,347.3